Conformers (computed, isolated molecules, atoms numbered as in the SMILES, hydrogens last, machine-learned potential, ±0.1 kcal/mol)

CC#C/N=C\C=C\F

conformer: shape; energy above the lowest (kcal/mol)
1: N4-C5-C6-C7 180°; 0.00
2: N4-C5-C6-C7 -1°; 2.20

CC#C/N=C/C=C/N

conformer: shape | energy above the lowest (kcal/mol)
1: N4-C5-C6-C7 180°; C6-C7-N8-H15 -159° | 0.00
2: N4-C5-C6-C7 1°; C6-C7-N8-H15 -15° | 1.91

CC#C/N=C/C=C\N

1: N4-C5-C6-C7 0°; C6-C7-N8-H15 0°; hydrogen bond N8-H···N4 1.97 Å | 0.00
2: N4-C5-C6-C7 -179°; C6-C7-N8-H15 -19° | 6.22

CC#C/N=C\C=C/N

1: N4-C5-C6-C7 -179°; C6-C7-N8-H15 18° | 0.00
2: N4-C5-C6-C7 -179°; C6-C7-N8-H15 161° | 0.01
3: N4-C5-C6-C7 -33°; C6-C7-N8-H15 172° | 0.85